## Reaction thermochemistry, computed (isolated molecules, 298.15 K, ±2 kJ/mol)

{"reaction": "C=C(C)CSCN + hydrogen bromide (Br) -> CC(CBr)CSCN", "type": "addition of hydrogen bromide to the C=C bond", "delta_h_kj_per_mol": -57.6, "gibbs_energy_of_reaction_kj_per_mol": -13.2, "log10_k": 2.3}
{"reaction": "C=C(C)CSCN + chlorine (ClCl) -> C=C(C)C(Cl)SCN + hydrogen chloride (Cl)", "type": "chlorination of a saturated carbon", "delta_h_kj_per_mol": -113.9, "gibbs_energy_of_reaction_kj_per_mol": -111.4, "log10_k": 19.5}
{"reaction": "ON=CCB(O)O + methane (C) -> C=NO + CCB(O)O", "type": "exchange of groups with methane", "delta_h_kj_per_mol": 49.8, "gibbs_energy_of_reaction_kj_per_mol": 38.1, "log10_k": -6.7}
{"reaction": "ON=CCB(O)O + chlorine (ClCl) -> ON=CC(Cl)B(O)O + hydrogen chloride (Cl)", "type": "chlorination of a saturated carbon", "delta_h_kj_per_mol": -104.6, "gibbs_energy_of_reaction_kj_per_mol": -101.6, "log10_k": 17.8}